**Calculated conformers (isolated molecules, atoms numbered as in the SMILES, hydrogens last, machine-learned potential, ±0.4 kJ/mol)**

C[S@](=O)[C@H](C=O)/C=C/C(F)F:

conformer,shape,relative energy (kJ/mol)
1,C1-S2-C4-C5 66°; S2-C4-C5-O6 -102°; S2-C4-C7-C8 -79°; C7-C8-C9-F10 -120°,0.0
2,C1-S2-C4-C5 -174°; S2-C4-C5-O6 108°; S2-C4-C7-C8 -124°; C7-C8-C9-F10 123°,5.3
3,C1-S2-C4-C5 -76°; S2-C4-C5-O6 87°; S2-C4-C7-C8 -87°; C7-C8-C9-F10 7°,6.0
4,C1-S2-C4-C5 58°; S2-C4-C5-O6 -112°; S2-C4-C7-C8 103°; C7-C8-C9-F10 5°,7.5
5,C1-S2-C4-C5 62°; S2-C4-C5-O6 -99°; S2-C4-C7-C8 117°; C7-C8-C9-F10 -3°,9.7

19
C[S@](=O)[C@H](C=O)/C=C/C(F)F conformer 1, 0.0 kJ/mol
C 1.4740 -0.2263 -1.7571
S 2.0120 -0.0874 -0.0490
O 3.0863 -1.0843 0.1418
C 0.4859 -0.7891 0.7585
C 0.3930 -2.2411 0.3573
O -0.3634 -2.6325 -0.4992
C -0.7000 0.0272 0.3891
C -0.9950 1.1946 0.9597
C -2.1729 1.9918 0.5303
F -1.7705 3.2088 0.0723
F -2.9900 2.2287 1.5901
H 2.3425 0.0579 -2.3462
H 1.1826 -1.2498 -1.9823
H 0.6574 0.4692 -1.9393
H 0.7400 -0.7083 1.8160
H 1.0920 -2.9212 0.8606
H -1.3171 -0.3670 -0.4098
H -0.3993 1.6189 1.7591
H -2.7575 1.5098 -0.2519

19
C[S@](=O)[C@H](C=O)/C=C/C(F)F conformer 2, 5.3 kJ/mol
C 1.2863 1.4580 1.4884
S 2.1985 0.4187 0.3463
O 2.2721 1.1431 -0.9430
C 0.8786 -0.8662 0.1294
C 1.5063 -1.9581 -0.7145
O 1.8033 -3.0353 -0.2654
C -0.3019 -0.2605 -0.5432
C -1.5341 -0.2899 -0.0390
C -2.6785 0.3496 -0.7394
F -3.6544 -0.5666 -0.9734
F -3.2295 1.3077 0.0558
H 1.1274 0.9141 2.4183
H 1.9184 2.3244 1.6670
H 0.3432 1.7624 1.0406
H 0.6560 -1.2728 1.1159
H 1.6833 -1.7010 -1.7712
H -0.1059 0.2407 -1.4852
H -1.7651 -0.7780 0.9001
H -2.4040 0.8096 -1.6874

19
C[S@](=O)[C@H](C=O)/C=C/C(F)F conformer 3, 6.0 kJ/mol
C 0.5925 1.9754 -2.1674
S 1.1212 1.3203 -0.5835
O 2.0358 0.1976 -0.8759
C -0.5324 0.5279 -0.1602
C -1.4747 1.6253 0.2560
O -2.1486 2.2588 -0.5191
C -0.2796 -0.4617 0.9181
C 0.0823 -1.7174 0.6682
C 0.3994 -2.7003 1.7424
F 0.1220 -2.1962 2.9707
F -0.3663 -3.8151 1.5815
H -0.2822 2.6086 -2.0360
H 1.4287 2.5479 -2.5599
H 0.3738 1.1315 -2.8187
H -0.8626 0.0681 -1.0910
H -1.4955 1.8465 1.3369
H -0.3455 -0.1173 1.9433
H 0.1892 -2.0847 -0.3437
H 1.4425 -3.0150 1.7381

19
C[S@](=O)[C@H](C=O)/C=C/C(F)F conformer 4, 7.5 kJ/mol
C -0.6154 -1.1187 1.8332
S -1.0604 -1.9036 0.2807
O -0.6259 -3.3146 0.3711
C 0.1826 -1.0413 -0.8114
C 1.5530 -1.3295 -0.2575
O 2.2836 -0.5106 0.2474
C -0.2524 0.3648 -1.0456
C 0.2371 1.4554 -0.4559
C -0.2987 2.8189 -0.7367
F -1.3791 2.7774 -1.5549
F -0.7026 3.3889 0.4341
H -0.7290 -0.0406 1.7443
H -1.3156 -1.5095 2.5670
H 0.4020 -1.3914 2.1044
H 0.0622 -1.6342 -1.7218
H 1.8380 -2.3901 -0.3109
H -1.0714 0.4808 -1.7445
H 1.0573 1.4113 0.2446
H 0.4346 3.4866 -1.1877

C[S@](=O)[C@H](C=O)/C=C\C(F)F:

conformer,shape,relative energy (kJ/mol)
1,C1-S2-C4-C5 65°; S2-C4-C5-O6 -104°; S2-C4-C7-C8 -73°; C7-C8-C9-F10 122°,0.0
2,C1-S2-C4-C5 65°; S2-C4-C5-O6 -106°; S2-C4-C7-C8 -82°; C7-C8-C9-F10 128°,3.2
3,C1-S2-C4-C5 -177°; S2-C4-C5-O6 115°; S2-C4-C7-C8 -126°; C7-C8-C9-F10 69°,4.7
4,C1-S2-C4-C5 -68°; S2-C4-C5-O6 4°; S2-C4-C7-C8 -87°; C7-C8-C9-F10 -49°,5.1

19
C[S@](=O)[C@H](C=O)/C=C\C(F)F conformer 1, 0.0 kJ/mol
C 0.5942 -2.2037 0.1729
S 1.4534 -0.6344 0.3216
O 2.3492 -0.7428 1.4919
C 0.0020 0.4055 0.8501
C -0.4447 -0.1001 2.2021
O -1.4292 -0.7826 2.3526
C -1.0652 0.3677 -0.1900
C -1.0196 0.9735 -1.3783
C 0.1092 1.8096 -1.8702
F 0.5843 1.2915 -3.0347
F -0.3403 3.0620 -2.1553
H -0.1379 -2.1439 -0.6293
H 0.1266 -2.4682 1.1187
H 1.3684 -2.9238 -0.0805
H 0.4645 1.3860 0.9701
H 0.2126 0.1538 3.0436
H -1.9277 -0.2334 0.0667
H -1.8462 0.8821 -2.0705
H 0.9464 1.9010 -1.1814

19
C[S@](=O)[C@H](C=O)/C=C\C(F)F conformer 2, 3.2 kJ/mol
C 0.1573 0.4678 2.3167
S -0.2166 1.4636 0.8674
O -1.3863 2.2970 1.2209
C -0.8602 0.0938 -0.2209
C -2.1234 -0.4248 0.4242
O -2.1820 -1.4801 1.0094
C 0.1807 -0.9528 -0.4073
C 1.2019 -0.9613 -1.2681
C 1.5520 0.0515 -2.3062
F 2.8538 0.4166 -2.1518
F 0.8063 1.1811 -2.2109
H 0.9721 -0.2164 2.0893
H -0.7290 -0.0678 2.6495
H 0.4720 1.1820 3.0737
H -1.1070 0.6405 -1.1282
H -2.9898 0.2468 0.3656
H 0.0822 -1.7977 0.2624
H 1.8757 -1.8085 -1.2645
H 1.4401 -0.3314 -3.3211

19
C[S@](=O)[C@H](C=O)/C=C\C(F)F conformer 3, 4.7 kJ/mol
C -0.8514 -2.1637 0.1030
S -1.9918 -0.7867 0.2341
O -2.6163 -0.6011 -1.0957
C -0.7082 0.5397 0.3833
C -1.4670 1.8372 0.5786
O -1.3914 2.4865 1.5908
C 0.1138 0.5919 -0.8596
C 1.4451 0.5170 -0.8938
C 2.2950 0.3894 0.3304
F 2.1299 -0.8426 0.9040
F 3.6007 0.4963 -0.0091
H -1.4696 -3.0530 0.0087
H -0.2289 -2.0357 -0.7791
H -0.2438 -2.2163 1.0046
H -0.1430 0.3254 1.2892
H -2.0932 2.1543 -0.2704
H -0.4430 0.6787 -1.7847
H 1.9787 0.5503 -1.8334
H 2.0842 1.1321 1.0989

19
C[S@](=O)[C@H](C=O)/C=C\C(F)F conformer 4, 5.1 kJ/mol
C 1.1730 -1.1492 -2.1335
S 1.5526 -0.2563 -0.6251
O 1.5755 -1.2733 0.4562
C -0.0853 0.5665 -0.4386
C -0.3549 1.5978 -1.5084
O 0.3732 1.8251 -2.4425
C -0.1275 1.2039 0.9188
C -0.4993 0.6034 2.0496
C -0.9740 -0.8134 2.1750
F -1.9328 -1.0920 1.2410
F -1.5557 -0.9744 3.3913
H 1.0545 -0.4446 -2.9516
H 2.0246 -1.8015 -2.3097
H 0.2769 -1.7456 -1.9716
H -0.8283 -0.2301 -0.5117
H -1.2921 2.1637 -1.3678
H 0.2334 2.2241 0.9798
H -0.4359 1.1404 2.9860
H -0.1779 -1.5445 2.0629

C[S@](=O)[C@@H](C=O)/C=C/C(F)F:

conformer,shape,relative energy (kJ/mol)
1,C1-S2-C4-C5 -75°; S2-C4-C5-O6 96°; S2-C4-C7-C8 78°; C7-C8-C9-F10 -5°,0.0
2,C1-S2-C4-C5 165°; S2-C4-C5-O6 114°; S2-C4-C7-C8 106°; C7-C8-C9-F10 -125°,2.2
3,C1-S2-C4-C5 58°; S2-C4-C5-O6 -100°; S2-C4-C7-C8 121°; C7-C8-C9-F10 -119°,2.4
4,C1-S2-C4-C5 -71°; S2-C4-C5-O6 15°; S2-C4-C7-C8 -116°; C7-C8-C9-F10 -120°,5.3
5,C1-S2-C4-C5 170°; S2-C4-C5-O6 112°; S2-C4-C7-C8 -69°; C7-C8-C9-F10 -124°,5.9

19
C[S@](=O)[C@@H](C=O)/C=C/C(F)F conformer 1, 0.0 kJ/mol
C -0.6921 -1.7596 1.3208
S 1.0066 -1.6964 0.7497
O 1.7215 -0.7681 1.6493
C 0.7031 -0.7297 -0.8307
C 0.0886 -1.6880 -1.8161
O -1.1014 -1.7792 -1.9968
C -0.0861 0.4954 -0.5624
C 0.4687 1.5863 -0.0363
C -0.3089 2.8122 0.3007
F -1.6037 2.7006 -0.0864
F 0.2181 3.8831 -0.3565
H -1.0071 -0.7497 1.5718
H -0.6854 -2.3843 2.2102
H -1.3280 -2.1954 0.5521
H 1.7328 -0.5098 -1.1166
H 0.7934 -2.3486 -2.3456
H -1.1474 0.4554 -0.7663
H 1.5252 1.6291 0.1942
H -0.2978 3.0467 1.3649

19
C[S@](=O)[C@@H](C=O)/C=C/C(F)F conformer 2, 2.2 kJ/mol
C -1.7018 -0.7893 -1.4597
S -1.2259 -1.7691 -0.0358
O -2.4784 -2.1312 0.6643
C -0.4989 -0.3797 0.9515
C -0.3623 -0.9297 2.3619
O 0.7063 -1.1148 2.8880
C 0.7943 0.0757 0.3800
C 0.9415 1.2140 -0.2945
C 2.2504 1.6223 -0.8669
F 2.5917 2.8585 -0.4203
F 2.1508 1.7145 -2.2229
H -2.4012 -0.0211 -1.1348
H -2.1930 -1.4773 -2.1436
H -0.8194 -0.3600 -1.9282
H -1.2699 0.3945 0.9443
H -1.3092 -1.1670 2.8648
H 1.6458 -0.5734 0.5450
H 0.1188 1.8988 -0.4628
H 3.0603 0.9344 -0.6302

19
C[S@](=O)[C@@H](C=O)/C=C/C(F)F conformer 3, 2.4 kJ/mol
C 2.1391 -0.7990 2.1405
S 0.5704 -1.2093 1.3724
O 0.7776 -2.4365 0.5706
C 0.5112 0.1905 0.1623
C 1.7371 0.1232 -0.7178
O 2.7026 0.8247 -0.5399
C -0.7487 0.0255 -0.6186
C -1.7074 0.9471 -0.6750
C -2.9475 0.7371 -1.4677
F -3.0526 1.6944 -2.4282
F -4.0382 0.8702 -0.6673
H 2.0631 0.1812 2.6080
H 2.9383 -0.8166 1.4037
H 2.3025 -1.5634 2.8961
H 0.5270 1.1125 0.7434
H 1.7094 -0.6259 -1.5229
H -0.8595 -0.9117 -1.1549
H -1.6313 1.8940 -0.1546
H -2.9932 -0.2381 -1.9500

19
C[S@](=O)[C@@H](C=O)/C=C/C(F)F conformer 4, 5.3 kJ/mol
C 0.7507 1.4450 1.6250
S 1.7806 1.5412 0.1620
O 1.2082 2.6060 -0.6963
C 1.2580 -0.0280 -0.6608
C 1.7649 -1.2661 0.0344
O 2.2158 -1.2832 1.1529
C -0.2118 -0.0361 -0.9172
C -1.0747 -0.8884 -0.3656
C -2.5326 -0.7980 -0.6414
F -3.2097 -0.5986 0.5218
F -2.9860 -1.9712 -1.1571
H -0.2940 1.3650 1.3343
H 0.9208 2.3790 2.1553
H 1.0699 0.5980 2.2270
H 1.7780 0.0505 -1.6219
H 1.6991 -2.1910 -0.5639
H -0.5682 0.7494 -1.5731
H -0.7762 -1.6773 0.3150
H -2.7930 0.0037 -1.3306